Conformers of O[C@@H](/C=C\c1ccc(Cl)cc1)Oc1ccccc1, computed (isolated molecules, atoms numbered as in the SMILES, hydrogens last, ±0.004 eV)

| conformer | shape | relative energy (eV) |
| --- | --- | --- |
| 1 | H19-O1-C2-C3 -59°; O1-C2-C3-C4 -139°; C3-C4-C5-C6 -38°; O1-C2-O12-C13 78°; C2-O12-C13-C14 -16° | 0.000 |
| 2 | H19-O1-C2-C3 -59°; O1-C2-C3-C4 -140°; C3-C4-C5-C6 144°; O1-C2-O12-C13 75°; C2-O12-C13-C14 167° | 0.000 |
| 3 | H19-O1-C2-C3 -50°; O1-C2-C3-C4 41°; C3-C4-C5-C6 44°; O1-C2-O12-C13 73°; C2-O12-C13-C14 -15° | 0.080 |